Bonds broken and formed, computed (gas phase, 298.15 K, bond dissociation enthalpies in kJ/mol, from a machine-learned potential, ±2 kJ/mol)

CN(C)c1cccc(C(=O)NC[N+](=O)[O-])c1 + hydrogen chloride (Cl) -> O=[N+]([O-])CCl + CN(C)c1cccc(C(N)=O)c1; broken C-N in CN(C)c1cccc(C(=O)NC[N+](=O)[O-])c1 401, Cl-H in hydrogen chloride (Cl) 431; formed C-Cl in O=[N+]([O-])CCl 323, N-H in CN(C)c1cccc(C(N)=O)c1 462; ΔH 832 - 785 = 47 kJ/mol

ON=Cc1c[nH]nn1 + chloromethane (CCl) -> Cc1c[nH]nn1 + ON=CCl; broken C-C in ON=Cc1c[nH]nn1 506, C-Cl in chloromethane (CCl) 350; formed C-C in Cc1c[nH]nn1 468, C-Cl in ON=CCl 376; ΔH 856 - 844 = 12 kJ/mol

COC(C)C(=O)O + chlorine (ClCl) -> CC(OCCl)C(=O)O + hydrogen chloride (Cl); broken C-H in COC(C)C(=O)O 407, Cl-Cl in chlorine (ClCl) 242; formed C-Cl in CC(OCCl)C(=O)O 349, H-Cl in hydrogen chloride (Cl) 431; ΔH 649 - 780 = -131 kJ/mol

CC(O)(O)c1ccc(C(F)(F)F)cc1 + chlorine (ClCl) -> OC(O)(CCl)c1ccc(C(F)(F)F)cc1 + hydrogen chloride (Cl); broken C-H in CC(O)(O)c1ccc(C(F)(F)F)cc1 432, Cl-Cl in chlorine (ClCl) 242; formed C-Cl in OC(O)(CCl)c1ccc(C(F)(F)F)cc1 359, H-Cl in hydrogen chloride (Cl) 431; ΔH 674 - 790 = -116 kJ/mol